Isomers (computed, isolated molecules, 298.15 K)

**C3H5NO4 (±0.016 eV)**

isomer: enthalpy above the lowest of these (eV)
- O=C(O)CC(=O)NO: 0.000
- CC(=O)OCON=O: 1.758
- O=[N+]([O-])[C@H](O)/C=C\O: 2.655

**C7H14OS (±0.018 eV)**

- OCCC1CCSCC1: 0.000
- CCOC1CCSCC1: 0.206
- CC(C)(C)[C@H]1COCS1: 0.273

**C14H23ClN4O3S (±0.014 eV)**

- CN[C@H](Nc1ccno1)[C@]1(S(N)(=O)=O)CC[C@H]2CC[C@@]2(Cl)CC1: 0.000
- CN[C@H](Nc1ccno1)[C@@]1(S(N)(=O)=O)CC[C@H]2CC[C@@]2(Cl)CC1: 0.005
- CN[C@H](Nc1ccno1)[C@]1(S(N)(=O)=O)CC[C@@H]2CC[C@@]2(Cl)CC1: 0.171
- CN[C@H](Nc1ccno1)[C@@]1(S(N)(=O)=O)CC[C@H]2CC[C@]2(Cl)CC1: 0.236

**C8H12O2 (±0.009 eV)**

- C#CCC/C(O)=C/COC: 0.000
- C#CCC/C(O)=C\COC: 0.194